## Enthalpies of isomers of C5H8BNO3 (computed, isolated molecules, 298.15 K, ±0.009 eV)

isomer	ΔH relative to the lowest isomer listed (eV)
C=C(/C=C\C(N)=O)B(O)O	0.039
C=C(/C=C/C(N)=O)B(O)O	0.000